## Geometry and vibrations of COc1c(S(C)(=O)=O)c[nH]c1P(C)C, C8H14NO3PS, calculated (gas phase, Å, at the energy minimum)

28
COc1c(S(C)(=O)=O)c[nH]c1P(C)C
H -3.576 2.006 0.949
C 2.121 0.649 1.082
H -3.596 -0.548 2.328
O 4.038 -0.149 -0.963
H 1.079 1.421 2.734
C 0.237 -0.074 0.066
C -2.538 1.822 0.671
P -1.709 0.924 2.041
C -0.129 0.528 1.255
H -0.968 -2.380 0.111
C -2.593 -0.680 1.924
H -2.667 -1.028 0.895
H 2.777 0.208 -3.541
O 2.396 -1.854 -1.707
N 1.049 0.951 1.847
H 1.135 0.373 -2.848
H 2.414 1.563 -2.430
H -2.051 2.784 0.521
H 0.266 -2.425 -1.178
C -0.690 -2.006 -0.875
H 3.130 0.895 1.357
H -2.505 1.250 -0.256
S 2.699 -0.501 -1.337
C 1.657 0.002 -0.044
H -1.461 -2.263 -1.596
H -2.079 -1.426 2.528
C 2.198 0.529 -2.679
O -0.631 -0.572 -0.856

Frequencies (harmonic, cm-1): 38, 49, 62, 107, 119, 135, 151, 174, 188, 209, 220, 229, 247, 249, 278, 299, 318, 341, 366, 423, 461, 513, 550, 568, 636, 663, 671, 696, 728, 744, 785, 828, 835, 892, 918, 960, 976, 981, 985, 1020, 1102, 1166, 1189, 1191, 1215, 1248, 1306, 1314, 1329, 1352, 1364, 1399, 1458, 1460, 1464, 1466, 1473, 1478, 1485, 1487, 1500, 1520, 1528, 1584, 3034, 3038, 3040, 3057, 3124, 3126, 3130, 3135, 3138, 3162, 3163, 3175, 3281, 3655
Zero-point energy: 579.9 kJ/mol
Entropy at 298.15 K (vibrations below 60 cm^-1 counted as 60): 534.2 J/(mol K)
Rotational constants (GHz): 1.097, 0.342, 0.305